Calculated vibrations of CC(=O)C[C@H](CC#N)C(=O)O, C7H9NO3 (isolated molecules, harmonic):

Harmonic vibrations (cm^-1): 35, 52, 84, 101, 114, 133, 173, 232, 304, 330, 370, 419, 445, 465, 525, 569, 627, 648, 741, 796, 813, 884, 921, 959, 996, 1012, 1086, 1130, 1174, 1202, 1214, 1266, 1285, 1337, 1356, 1389, 1407, 1420, 1460, 1475, 1480, 1486, 1773, 1823, 2297, 3043, 3046, 3056, 3090, 3097, 3117, 3140, 3167, 3772
Zero-point energy: 4.236 eV
Entropy at 298.15 K (vibrations below 60 cm^-1 counted as 60): 450.7 J/(mol K)
Rotational constants (GHz): 1.202, 1.017, 0.656